Calculated positions (Å) and forces (meV/Å, ±9), distorted molecules. Atoms in the order of the SMILES, hydrogens last

C=C[C@H](C#N)CBr

Energy above the relaxed shape: 7557 meV

atom x y z Fx Fy Fz
C1 -0.084 -1.839 -0.322 12671 -26595 -15869
C2 -0.598 -1.045 0.191 -15941 26677 16052
C3 -0.417 0.583 -0.267 1008 -2335 -115
C4 0.469 0.404 -1.530 5710 3411 -8154
N5 1.304 0.601 -2.619 -7258 -1964 9518
C6 0.540 1.300 0.823 -1066 2443 -2409
Br7 -0.622 1.788 2.371 798 -366 -602
H8 -0.480 -2.968 -0.062 1582 2379 -404
H9 0.531 -1.907 -1.383 -1320 665 3025
H10 -1.420 -0.885 1.179 2548 -1387 -2872
H11 -1.510 1.032 -0.448 2809 -656 303
H12 0.882 2.355 0.314 -671 -2640 1574
H13 1.420 0.686 1.107 -870 370 -48

O=C(O)CSCc1ccc(F)cc1

Energy above the relaxed shape: 1440 meV

atom x y z Fx Fy Fz
O1 0.362 -0.106 2.881 -45 19 9
C2 1.472 -0.396 2.511 56 -28 -36
O3 2.523 -0.475 3.345 -19 2 -7
C4 1.853 -0.670 1.086 -15 18 12
S5 2.214 0.887 0.240 -3 17 1
C6 0.536 1.581 0.132 73 78 -46
C7 -0.411 0.732 -0.661 718 594 292
C8 -1.404 -0.004 -0.018 3856 3362 1669
C9 -2.123 -0.694 -0.840 -8844 -6576 5220
C10 -2.137 -0.864 -2.117 1626 690 -5104
F11 -2.975 -1.637 -2.827 -17 78 720
C12 -1.158 -0.150 -2.789 174 43 -850
C13 -0.295 0.645 -2.049 45 36 -34
H14 2.196 -0.234 4.221 3 3 9
H15 2.761 -1.263 1.033 12 -8 1
H16 1.036 -1.179 0.580 -2 -14 0
H17 0.157 1.750 1.139 1 -4 0
H18 0.690 2.551 -0.341 14 -3 10
H19 -1.486 0.046 1.059 -251 -231 -142
H20 -3.053 -1.384 -0.261 2529 1859 -1669
H21 -1.087 -0.224 -3.864 108 77 -74
H22 0.484 1.201 -2.555 -18 -11 19